**Enthalpies of isomers, calculated (isolated molecules, 298.15 K)**

C9H13ClO2 (±0.01 eV):

isomer: relative enthalpy (eV)
O=C1OC[C@@H](CCl)[C@@H]1C1CCC1: 0.000
O=C1OC[C@@H](CCl)[C@H]1C1CCC1: 0.029

C21H24N2S (±0.015 eV):

C(=N/[C@@H]1CCC[C@@H]2SC[C@@H]21)/c1cccc2ccc3c(c12)CCNC3: 0.000
C(=N/[C@@H]1CCC[C@H]2SC[C@@H]12)/c1cccc2ccc3c(c12)CCNC3: 0.073
C(=N/[C@@H]1CCC[C@@H]2SC[C@H]21)/c1cccc2ccc3c(c12)CCNC3: 0.110
C(=N/[C@@H]1CCC[C@H]2SC[C@H]12)/c1cccc2ccc3c(c12)CCNC3: 0.172

C11H11BrO (±0.01 eV):

O=C(/C=C/Br)CCc1ccccc1: 0.000
O=C(/C=C\Br)CCc1ccccc1: 0.120

C14H21NO2S2 (±0.013 eV):

Oc1ncc(CO[C@@H]2CCS[C@H]3CCCCC[C@@H]32)s1: 0.000
Oc1ncc(CO[C@@H]2CCS[C@@H]3CCCCC[C@@H]23)s1: 0.047
Oc1ncc(CO[C@@H]2CCS[C@H]3CCCCC[C@H]32)s1: 0.078
Oc1ncc(CO[C@@H]2CCS[C@@H]3CCCCC[C@H]23)s1: 0.102

C5H9F2NO (±0.018 eV):

CC(=O)NCCC(F)F: 0.000
C/N=C(\CCO)C(F)F: 1.424

C10H8N4O2 (±0.03 eV):

COc1ncc(C(=O)c2ncccn2)cn1: 0.000
O=C(O)n1ccnc1/N=N/c1ccccc1: 0.053
Nc1ccnc(-c2ccc([N+](=O)[O-])cc2)n1: 1.270
Nc1ccc(-c2ccnc([N+](=O)[O-])n2)cc1: 1.882
N#Cc1ccc([C@@](N)(C#N)C[N+](=O)[O-])cc1: 2.489
N#CC(N)(C#N)Cc1ccc([N+](=O)[O-])cc1: 2.716

C9H9F3 (±0.02 eV):

CCc1ccc(C(F)(F)F)cc1: 0.000
FC[C@@H](c1ccccc1)C(F)F: 0.626
C#CCC1=CCC[C@@H]1C(F)(F)F: 2.170

C17H28N4O2 (±0.014 eV):

NCc1c(/C=N/O)ccc(CCOCNC2CCCCC2)c1N: 0.000
NCc1c(/C=N\O)ccc(CCOCNC2CCCCC2)c1N: 0.248